Relaxed molecules: computed positions (Å); atoms in no particular order

atom x y z
C1 -1.40 2.99 -1.66
C2 2.62 -2.09 2.17
H3 1.10 -2.61 -0.89
H4 3.31 -2.93 2.11
H5 -3.74 1.78 -3.18
H6 -1.42 3.44 -2.66
C7 -3.68 1.43 -2.15
O8 -2.04 0.74 0.36
H9 3.07 -1.00 -1.08
H10 -0.57 -1.21 0.11
H11 2.12 -3.72 0.02
C12 -2.87 1.90 0.49
H13 3.90 -0.46 0.39
C14 -0.76 0.87 0.77
H15 -2.43 2.58 1.23
C16 3.37 -1.29 -0.07
H17 1.72 0.39 1.34
C18 2.15 -1.69 0.77
O19 -0.29 1.88 1.24
H20 4.06 -2.13 -0.14
C21 1.26 -0.49 0.90
P22 -3.14 2.82 -1.08
C23 -0.02 -0.40 0.55
C24 1.44 -2.87 0.11
H25 -4.67 1.11 -1.85
H26 0.58 -3.19 0.70
H27 1.77 -2.39 2.79
H28 -2.99 0.59 -2.10
H29 -0.90 2.03 -1.72
H30 -3.83 1.55 0.85
H31 -0.85 3.65 -0.99
H32 3.12 -1.26 2.66

SMILES: CP(C)COC(=O)/C=C/C(C)(C)C


atom x y z
H1 1.35 -0.44 -3.23
H2 -3.98 -0.37 0.52
O3 1.92 -2.84 0.78
C4 1.24 -1.91 1.06
C5 0.78 0.49 -3.30
H6 0.35 2.12 0.27
H7 1.42 1.23 -3.78
H8 2.11 2.35 0.40
H9 -3.40 1.03 1.43
H10 -2.82 0.75 -0.22
O11 1.53 1.33 -1.25
H12 0.48 -1.56 3.00
O13 1.44 -0.71 0.37
O14 1.46 0.57 2.23
C15 -3.11 0.27 0.71
C16 0.42 0.94 -1.92
H17 -0.12 0.33 -3.88
C18 1.33 1.65 0.12
O19 -0.68 0.95 -1.44
C20 -1.06 -1.17 1.62
C21 -1.99 -0.52 1.22
C22 1.40 0.46 1.04
C23 0.09 -1.95 2.05
H24 -0.15 -3.00 2.19

SMILES: CC#CCC(=O)OC(=O)COC(C)=O


atom x y z
C1 0.44 -4.60 3.49
H2 -1.84 4.40 -0.50
H3 0.74 -1.45 1.88
C4 0.07 -3.20 3.90
O5 -0.64 2.18 -0.77
C6 -1.26 2.83 -1.82
C7 2.21 -1.58 0.28
H8 3.08 -2.15 -0.04
H9 2.19 -3.59 4.34
H10 2.38 -0.34 -1.40
C11 -2.55 4.73 -2.52
C12 1.60 -2.00 1.52
H13 -0.84 1.35 -3.33
C14 0.37 1.33 -1.06
H15 -3.03 5.66 -2.28
C16 0.68 0.31 -0.25
H17 -1.99 2.62 -5.10
H18 0.48 -5.37 4.25
C19 -1.96 3.02 -4.10
C20 -1.88 4.03 -1.51
C21 -2.58 4.23 -3.82
C22 2.07 -3.02 2.26
C23 1.81 -0.55 -0.50
H24 -0.14 -3.02 4.95
H25 0.11 -4.93 2.51
H26 0.05 0.15 0.62
H27 0.94 1.56 -1.96
H28 -0.53 -2.63 3.22
C29 -1.30 2.31 -3.10
H30 -3.09 4.77 -4.59
H31 2.95 -3.55 1.90
C32 1.48 -3.51 3.52

SMILES: C(=C/C=C/C1CC1)/C=C/Oc1ccccc1


atom x y z
C1 -0.61 0.07 2.65
C2 -0.24 0.80 0.38
H3 -1.99 1.44 -0.69
N4 1.90 0.34 -0.74
N5 -3.59 -0.12 4.49
H6 0.25 3.08 -2.64
C7 0.75 3.42 -1.74
H8 -0.96 -3.62 -1.14
O9 2.14 -3.72 -1.63
C10 0.68 1.12 -0.78
H11 2.73 0.83 -1.01
N12 -0.10 -3.98 -1.49
C13 -1.97 0.32 2.51
H14 -3.53 1.01 1.20
H15 0.02 -4.97 -1.56
H16 0.14 0.90 -1.71
C17 -2.87 0.08 3.60
H18 2.87 -1.45 -1.19
H19 -0.23 -0.32 3.58
C20 1.03 2.58 -0.76
C21 0.25 0.30 1.59
C22 -1.60 1.05 0.25
C23 0.82 -1.80 -1.14
H24 1.01 4.47 -1.68
H25 1.53 2.93 0.15
H26 1.30 0.09 1.68
C27 1.90 -1.00 -1.04
H28 -0.19 -1.44 -0.99
C29 -2.47 0.82 1.30
C30 1.04 -3.23 -1.43

SMILES: C=C[C@@H](N/C=C/C(N)=O)c1ccc(C#N)cc1


atom x y z
H1 0.56 -0.52 -2.57
H2 -3.35 2.07 0.63
O3 -1.52 1.16 1.86
H4 2.51 -1.52 1.58
H5 -1.08 0.56 -1.55
B6 -1.69 1.10 0.52
H7 2.13 -0.46 -1.75
H8 -0.70 0.71 2.12
O9 2.15 -1.37 0.69
C10 1.11 -0.82 -1.68
C11 0.42 -0.28 -0.45
C12 1.07 -0.59 0.85
H13 1.16 -1.91 -1.64
O14 -2.79 1.67 -0.04
O15 0.74 -0.21 1.95
C16 -0.72 0.43 -0.53

SMILES: C/C(=C/B(O)O)C(=O)O


atom x y z
C1 -1.37 4.28 1.46
H2 1.17 2.49 -1.46
C3 -0.02 1.79 1.08
H4 2.18 1.14 -0.87
C5 -1.08 -2.51 -1.17
H6 0.87 -0.12 1.57
C7 0.12 -4.53 -0.84
H8 -1.90 -1.96 -1.62
H9 -1.99 5.16 1.53
H10 -0.59 4.14 2.18
C11 0.87 -2.54 0.23
H12 -1.62 -4.39 -2.07
C13 -0.19 -1.82 -0.34
H14 1.85 -4.46 0.41
C15 -0.40 -0.39 -0.09
F16 0.27 -5.85 -1.09
S17 1.57 2.67 0.91
H18 -1.10 0.10 -0.75
H19 1.59 -2.04 0.86
O20 -1.01 2.25 0.18
C21 0.18 0.33 0.87
C22 -1.62 3.43 0.46
C23 -0.93 -3.86 -1.43
H24 2.87 2.77 -1.05
C25 1.98 2.21 -0.79
C26 1.03 -3.90 -0.02
H27 -2.40 3.62 -0.27
H28 -0.33 1.99 2.11

SMILES: C=CO[C@@H](/C=C/c1ccc(F)cc1)SC